**Isomers of C9H12O5 (calculated, isolated molecules, 298.15 K, ±0.01 eV)**

isomer	ΔH relative to the lowest isomer listed (eV)
C=C[C@H](OC(=O)CCC(=O)O)[C@@H]1CO1	0.000
C=C[C@H](OC(=O)CCC(=O)O)[C@H]1CO1	0.016